Computed enthalpies of isomers (isolated molecules, 298.15 K)

C16H23N5O3 (±1.4 kJ/mol):

isomer: ΔH relative to the lowest isomer listed (kJ/mol)
- CC(C)[C@@H]1N[C@@H](O)C[C@@](CN)(NC(=O)c2cc3cc[nH]c3cn2)O1: 0
- CC(C)[C@@H]1N[C@@H](O)C[C@](CN)(NC(=O)c2cc3cc[nH]c3cn2)O1: 6
- CC(C)[C@@H]1N[C@H](O)C[C@@](CN)(NC(=O)c2cc3cc[nH]c3cn2)O1: 6
- CC(C)[C@@H]1N[C@H](O)C[C@](CN)(NC(=O)c2cc3cc[nH]c3cn2)O1: 14

C12H12F2O2 (±1.1 kJ/mol):

- O=C1OC[C@@H](Cc2ccccc2)[C@@H]1C(F)F: 0
- O=C1OC[C@@H](Cc2ccccc2)[C@H]1C(F)F: 8

C7H9NO3 (±0.9 kJ/mol):

- O=C[C@@H]1C=CCC[C@H]1[N+](=O)[O-]: 0
- O=C[C@@H]1C=CCC[C@@H]1[N+](=O)[O-]: 6

C16H19NS (±1.2 kJ/mol):

- C=C[C@@H](S/C=C/c1ccc(C#N)cc1)C(C)(C)C: 0
- C=C[C@@H](S/C=C\c1ccc(C#N)cc1)C(C)(C)C: 1

C9H15NO (±0.9 kJ/mol):

- C=C[C@@H](CC)N/C=C\C(C)=O: 0
- C=C[C@@H](CC)N/C=C/C(C)=O: 23

C8H12O2S (±2 kJ/mol):

- CC#CCSC(=O)CCCO: 0
- O=C(CC1CC1)SC[C@@H]1CO1: 33
- O=C(C[C@@H]1CO1)SCC1CC1: 34
- CC#CCC(=O)SCCOC: 45
- C#CCCC(=O)SCCOC: 51
- S=C(CC1CC1)OC[C@@H]1CO1: 92

C7H9FO (±0.8 kJ/mol):

- CO[C@H]1C=C[C@@H](F)C=C1: 0
- CO[C@H]1C=C[C@H](F)C=C1: 1

C8H12O3S (±0.9 kJ/mol):

- C[S@@](=O)[C@@H]1CC[C@@H]([C@@H]2CO2)C1=O: 0
- C[S@@](=O)[C@H]1CC[C@@H]([C@@H]2CO2)C1=O: 1
- C[S@@](=O)[C@@H]1CC[C@H]([C@@H]2CO2)C1=O: 1
- C[S@@](=O)[C@@H]1CC[C@@H]([C@H]2CO2)C1=O: 3